Conformers, computed (gas phase, atoms numbered as in the SMILES, hydrogens last, from a machine-learned potential, ±0.1 kcal/mol)

**COC(CCl)(CP(C)C)OC**

| conformer | shape | relative energy (kcal/mol) |
| --- | --- | --- |
| 1 | C1-O2-C3-C4 178°; O2-C3-C4-Cl5 -70°; O2-C3-C6-P7 176°; C3-C6-P7-C8 94°; O2-C3-O10-C11 -56° | 0.00 |
| 2 | C1-O2-C3-C4 177°; O2-C3-C4-Cl5 172°; O2-C3-C6-P7 -91°; C3-C6-P7-C8 174°; O2-C3-O10-C11 -59° | 0.05 |
| 3 | C1-O2-C3-C4 176°; O2-C3-C4-Cl5 159°; O2-C3-C6-P7 162°; C3-C6-P7-C8 74°; O2-C3-O10-C11 -55° | 1.59 |
| 4 | C1-O2-C3-C4 82°; O2-C3-C4-Cl5 173°; O2-C3-C6-P7 -57°; C3-C6-P7-C8 175°; O2-C3-O10-C11 -60° | 3.15 |
| 5 | C1-O2-C3-C4 -65°; O2-C3-C4-Cl5 78°; O2-C3-C6-P7 -34°; C3-C6-P7-C8 87°; O2-C3-O10-C11 60° | 3.48 |

**COC(CCl)(Cc1ccc(C(F)(F)F)cc1)OC**

| conformer | shape | relative energy (kcal/mol) |
| --- | --- | --- |
| 1 | C1-O2-C3-C4 58°; O2-C3-C4-Cl5 175°; O2-C3-C6-C7 -68°; C3-C6-C7-C8 75°; C9-C10-C11-F12 82° | 0.00 |
| 2 | C1-O2-C3-C4 -53°; O2-C3-C4-Cl5 -53°; O2-C3-C6-C7 -55°; C3-C6-C7-C8 -116°; C9-C10-C11-F12 -39° | 1.31 |
| 3 | C1-O2-C3-C4 -178°; O2-C3-C4-Cl5 -163°; O2-C3-C6-C7 -169°; C3-C6-C7-C8 107°; C9-C10-C11-F12 -150° | 1.38 |
| 4 | C1-O2-C3-C4 177°; O2-C3-C4-Cl5 43°; O2-C3-C6-C7 166°; C3-C6-C7-C8 -107°; C9-C10-C11-F12 36° | 2.58 |
| 5 | C1-O2-C3-C4 -62°; O2-C3-C4-Cl5 -173°; O2-C3-C6-C7 -53°; C3-C6-C7-C8 68°; C9-C10-C11-F12 88° | 3.11 |